# Calculated bonds broken and formed (gas phase, 298.15 K, bond dissociation enthalpies in kcal/mol, from a machine-learned potential, ±0.5 kcal/mol)

C=Cc1ccnc(OC)c1 + hydrogen chloride (Cl) → C=Cc1ccnc(Cl)c1 + methanol (CO)
Broken: C-O in C=Cc1ccnc(OC)c1 104.7, Cl-H in hydrogen chloride (Cl) 103.0
Formed: C-Cl in C=Cc1ccnc(Cl)c1 93.0, O-H in methanol (CO) 104.7
ΔH = 207.7 - 197.7 = 10.0 kcal/mol